**Computed bond dissociation enthalpies (gas phase, 298.15 K, from a machine-learned potential, ±0.02 eV)**

FC(F)N1CCN=N1:

bond,radicals formed,bond dissociation enthalpy (eV)
C-F,[F] + F[CH]N1CCN=N1,5.205
C-H,F[C](F)N1CCN=N1 + [H],4.494
C-H,FC(F)N1[CH]CN=N1 + [H],4.057
C-N,F[CH]F + C1CN=N[N]1,3.782
C-H,FC(F)N1C[CH]N=N1 + [H],3.613

FCC1CN=NN1:

bond,radicals formed,bond dissociation enthalpy (eV)
C-F,[F] + [CH2]C1CN=NN1,4.885
C-H,F[CH]C1CN=NN1 + [H],4.358
N-H,FCC1CN=N[N]1 + [H],4.086
C-H,FC[C]1CN=NN1 + [H],3.939
C-H,FCC1[CH]N=NN1 + [H],3.640
C-C,[CH2]F + [CH]1CN=NN1,3.622